**Bond strengths, calculated (gas phase, 298.15 K, ±0.02 eV)**

CSCC(O)CN

| bond | radicals formed | bond dissociation enthalpy (eV) |
| --- | --- | --- |
| C-S | methyl radical, [CH3] + NCC(O)C[S] | 3.133 |
| C-S | C[S] + [CH2]C(O)CN | 3.197 |
| C-C | [CH2]SC + NC[CH]O | 3.385 |
| C-C | CSC[CH]O + [CH2]N | 3.418 |
| C-N | [CH2]C(O)CSC + amino radical, [NH2] | 3.779 |
| C-H | CSC[C](O)CN + hydrogen atom, [H] | 3.936 |
| C-H | CSCC(O)[CH]N + hydrogen atom, [H] | 4.046 |
| C-H | [CH2]SCC(O)CN + hydrogen atom, [H] | 4.074 |
| C-H | CS[CH]C(O)CN + hydrogen atom, [H] | 4.077 |
| C-O | CSC[CH]CN + hydroxyl radical, [OH] | 4.210 |
| N-H | CSCC(O)C[NH] + hydrogen atom, [H] | 4.327 |
| O-H | CSCC([O])CN + hydrogen atom, [H] | 4.640 |

CSCCCN

| bond | radicals formed | bond dissociation enthalpy (eV) |
| --- | --- | --- |
| C-S | methyl radical, [CH3] + NCCC[S] | 3.146 |
| C-S | C[S] + [CH2]CCN | 3.167 |
| C-C | [CH2]CSC + [CH2]N | 3.529 |
| C-C | [CH2]SC + [CH2]CN | 3.558 |
| C-N | [CH2]CCSC + amino radical, [NH2] | 3.719 |
| C-H | CS[CH]CCN + hydrogen atom, [H] | 3.992 |
| C-H | CSCC[CH]N + hydrogen atom, [H] | 3.995 |
| C-H | [CH2]SCCCN + hydrogen atom, [H] | 4.031 |
| C-H | CSC[CH]CN + hydrogen atom, [H] | 4.253 |
| N-H | CSCCC[NH] + hydrogen atom, [H] | 4.298 |

Cc1ccc(C(C)CN)cc1

| bond | radicals formed | bond dissociation enthalpy (eV) |
| --- | --- | --- |
| C-C | C[CH]c1ccc(C)cc1 + [CH2]N | 3.032 |
| C-C | Cc1ccc([CH]CN)cc1 + methyl radical, [CH3] | 3.392 |
| C-N | [CH2]C(C)c1ccc(C)cc1 + amino radical, [NH2] | 3.756 |
| C-H | C[C](CN)c1ccc(C)cc1 + hydrogen atom, [H] | 3.826 |
| C-H | [CH2]c1ccc(C(C)CN)cc1 + hydrogen atom, [H] | 3.911 |
| C-H | Cc1ccc(C(C)[CH]N)cc1 + hydrogen atom, [H] | 3.974 |
| N-H | Cc1ccc(C(C)C[NH])cc1 + hydrogen atom, [H] | 4.344 |
| C-H | [CH2]C(CN)c1ccc(C)cc1 + hydrogen atom, [H] | 4.396 |
| C-C | Cc1cc[c]cc1 + C[CH]CN | 4.447 |
| C-C | methyl radical, [CH3] + CC(CN)c1cc[c]cc1 | 4.478 |
| C-H | Cc1c[c]c(C(C)CN)cc1 + hydrogen atom, [H] | 4.846 |
| C-H | Cc1[c]cc(C(C)CN)cc1 + hydrogen atom, [H] | 4.868 |

Cc1ccc(C(CN)CC2CCC2)cc1

| bond | radicals formed | bond dissociation enthalpy (eV) |
| --- | --- | --- |
| C-C | Cc1ccc([CH]CC2CCC2)cc1 + [CH2]N | 3.061 |
| C-C | Cc1ccc([CH]CN)cc1 + [CH2]C1CCC1 | 3.360 |
| C-N | [CH2]C(CC1CCC1)c1ccc(C)cc1 + amino radical, [NH2] | 3.738 |
| C-H | Cc1ccc([C](CN)CC2CCC2)cc1 + hydrogen atom, [H] | 3.848 |
| C-H | [CH2]c1ccc(C(CN)CC2CCC2)cc1 + hydrogen atom, [H] | 3.874 |
| C-C | [CH2]C(CN)c1ccc(C)cc1 + [CH]1CCC1 | 3.930 |
| C-H | Cc1ccc(C([CH]N)CC2CCC2)cc1 + hydrogen atom, [H] | 4.025 |
| C-H | Cc1ccc(C([CH]C2CCC2)CN)cc1 + hydrogen atom, [H] | 4.257 |
| C-H | Cc1ccc(C(CN)C[C]2CCC2)cc1 + hydrogen atom, [H] | 4.267 |
| C-H | Cc1ccc(C(CN)CC2C[CH]C2)cc1 + hydrogen atom, [H] | 4.344 |
| N-H | Cc1ccc(C(C[NH])CC2CCC2)cc1 + hydrogen atom, [H] | 4.350 |
| C-H | Cc1ccc(C(CN)CC2[CH]CC2)cc1 + hydrogen atom, [H] | 4.356 |
| C-C | methyl radical, [CH3] + NCC(CC1CCC1)c1cc[c]cc1 | 4.466 |
| C-C | Cc1cc[c]cc1 + NC[CH]CC1CCC1 | 4.483 |
| C-H | Cc1c[c]c(C(CN)CC2CCC2)cc1 + hydrogen atom, [H] | 4.848 |
| C-H | Cc1[c]cc(C(CN)CC2CCC2)cc1 + hydrogen atom, [H] | 4.857 |

Cc1ccc(C(CN)Cc2ccncc2)cc1

| bond | radicals formed | bond dissociation enthalpy (eV) |
| --- | --- | --- |
| C-C | Cc1ccc([CH]CN)cc1 + [CH2]c1ccncc1 | 2.951 |
| C-C | Cc1ccc([CH]Cc2ccncc2)cc1 + [CH2]N | 3.106 |
| C-N | [CH2]C(Cc1ccncc1)c1ccc(C)cc1 + amino radical, [NH2] | 3.746 |
| C-H | Cc1ccc(C([CH]c2ccncc2)CN)cc1 + hydrogen atom, [H] | 3.868 |
| C-H | [CH2]c1ccc(C(CN)Cc2ccncc2)cc1 + hydrogen atom, [H] | 3.880 |
| C-H | Cc1ccc([C](CN)Cc2ccncc2)cc1 + hydrogen atom, [H] | 3.902 |
| C-H | Cc1ccc(C([CH]N)Cc2ccncc2)cc1 + hydrogen atom, [H] | 4.037 |
| N-H | Cc1ccc(C(C[NH])Cc2ccncc2)cc1 + hydrogen atom, [H] | 4.355 |
| C-C | Cc1cc[c]cc1 + NC[CH]Cc1ccncc1 | 4.473 |
| C-C | methyl radical, [CH3] + NCC(Cc1ccncc1)c1cc[c]cc1 | 4.492 |
| C-C | [CH2]C(CN)c1ccc(C)cc1 + [c]1ccncc1 | 4.498 |
| C-H | Cc1ccc(C(CN)Cc2c[c]ncc2)cc1 + hydrogen atom, [H] | 4.645 |
| C-H | Cc1c[c]c(C(CN)Cc2ccncc2)cc1 + hydrogen atom, [H] | 4.844 |
| C-H | Cc1[c]cc(C(CN)Cc2ccncc2)cc1 + hydrogen atom, [H] | 4.881 |
| C-H | Cc1ccc(C(CN)Cc2[c]cncc2)cc1 + hydrogen atom, [H] | 4.896 |

Cc1ccc(CC(CN)[Si](C)(C)C)cc1

| bond | radicals formed | bond dissociation enthalpy (eV) |
| --- | --- | --- |
| C-C | [CH2]c1ccc(C)cc1 + C[Si](C)(C)[CH]CN | 3.156 |
| C-C | Cc1ccc(C[CH][Si](C)(C)C)cc1 + [CH2]N | 3.377 |
| C-N | [CH2]C(Cc1ccc(C)cc1)[Si](C)(C)C + amino radical, [NH2] | 3.613 |
| C-H | Cc1ccc([CH]C(CN)[Si](C)(C)C)cc1 + hydrogen atom, [H] | 3.677 |
| C-Si | Cc1ccc(C[CH]CN)cc1 + C[Si](C)C | 3.803 |
| C-H | [CH2]c1ccc(CC(CN)[Si](C)(C)C)cc1 + hydrogen atom, [H] | 3.871 |
| C-H | Cc1ccc(CC([CH]N)[Si](C)(C)C)cc1 + hydrogen atom, [H] | 3.948 |
| C-Si | Cc1ccc(CC(CN)[Si](C)C)cc1 + methyl radical, [CH3] | 4.024 |
| C-H | Cc1ccc(C[C](CN)[Si](C)(C)C)cc1 + hydrogen atom, [H] | 4.096 |
| N-H | Cc1ccc(CC(C[NH])[Si](C)(C)C)cc1 + hydrogen atom, [H] | 4.291 |
| C-C | Cc1cc[c]cc1 + [CH2]C(CN)[Si](C)(C)C | 4.368 |
| C-H | [CH2][Si](C)(C)C(CN)Cc1ccc(C)cc1 + hydrogen atom, [H] | 4.379 |
| C-C | methyl radical, [CH3] + C[Si](C)(C)C(CN)Cc1cc[c]cc1 | 4.481 |
| C-H | Cc1c[c]c(CC(CN)[Si](C)(C)C)cc1 + hydrogen atom, [H] | 4.862 |
| C-H | Cc1[c]cc(CC(CN)[Si](C)(C)C)cc1 + hydrogen atom, [H] | 4.868 |

Cc1ccc(CC(N)CN)cc1

| bond | radicals formed | bond dissociation enthalpy (eV) |
| --- | --- | --- |
| C-C | [CH2]c1ccc(C)cc1 + N[CH]CN | 3.042 |
| C-C | Cc1ccc(C[CH]N)cc1 + [CH2]N | 3.318 |
| C-N | [CH2]C(N)Cc1ccc(C)cc1 + amino radical, [NH2] | 3.750 |
| C-N | Cc1ccc(C[CH]CN)cc1 + amino radical, [NH2] | 3.807 |
| C-H | Cc1ccc([CH]C(N)CN)cc1 + hydrogen atom, [H] | 3.867 |
| C-H | [CH2]c1ccc(CC(N)CN)cc1 + hydrogen atom, [H] | 3.886 |
| C-H | Cc1ccc(C[C](N)CN)cc1 + hydrogen atom, [H] | 3.894 |
| C-H | Cc1ccc(CC(N)[CH]N)cc1 + hydrogen atom, [H] | 3.942 |
| N-H | Cc1ccc(CC(N)C[NH])cc1 + hydrogen atom, [H] | 4.286 |
| N-H | Cc1ccc(CC([NH])CN)cc1 + hydrogen atom, [H] | 4.362 |
| C-C | methyl radical, [CH3] + NCC(N)Cc1cc[c]cc1 | 4.477 |
| C-C | Cc1cc[c]cc1 + [CH2]C(N)CN | 4.497 |
| C-H | Cc1[c]cc(CC(N)CN)cc1 + hydrogen atom, [H] | 4.866 |
| C-H | Cc1c[c]c(CC(N)CN)cc1 + hydrogen atom, [H] | 4.872 |

N#Cc1ccc(CC(CN)c2ccncc2)cc1

| bond | radicals formed | bond dissociation enthalpy (eV) |
| --- | --- | --- |
| C-C | [CH2]c1ccc(C#N)cc1 + NC[CH]c1ccncc1 | 2.894 |
| C-C | N#Cc1ccc(C[CH]c2ccncc2)cc1 + [CH2]N | 3.131 |
| C-N | [CH2]C(Cc1ccc(C#N)cc1)c1ccncc1 + amino radical, [NH2] | 3.737 |
| C-H | N#Cc1ccc([CH]C(CN)c2ccncc2)cc1 + hydrogen atom, [H] | 3.797 |
| C-H | N#Cc1ccc(C[C](CN)c2ccncc2)cc1 + hydrogen atom, [H] | 3.872 |
| C-H | N#Cc1ccc(CC([CH]N)c2ccncc2)cc1 + hydrogen atom, [H] | 3.947 |
| N-H | N#Cc1ccc(CC(C[NH])c2ccncc2)cc1 + hydrogen atom, [H] | 4.317 |
| C-C | N#Cc1ccc(C[CH]CN)cc1 + [c]1ccncc1 | 4.422 |
| C-C | N#Cc1cc[c]cc1 + [CH2]C(CN)c1ccncc1 | 4.520 |
| C-H | N#Cc1ccc(CC(CN)c2c[c]ncc2)cc1 + hydrogen atom, [H] | 4.655 |
| C-H | N#Cc1ccc(CC(CN)c2[c]cncc2)cc1 + hydrogen atom, [H] | 4.865 |
| C-H | N#Cc1c[c]c(CC(CN)c2ccncc2)cc1 + hydrogen atom, [H] | 4.904 |
| C-H | N#Cc1[c]cc(CC(CN)c2ccncc2)cc1 + hydrogen atom, [H] | 4.956 |
| C-C | [C]#N + NCC(Cc1cc[c]cc1)c1ccncc1 | 5.817 |